Effects of one substituent (computed, isolated molecules, 298.15 K, machine-learned potential, ±0.5 kcal/mol):

Bond dissociation enthalpy

substituent,molecule,product,bond dissociation enthalpy (kcal/mol)
aminomethyl,CP(C)COCCN,[CH2]P(C)C + NCC[O],79.4
H,COCP(C)C,C[O] + [CH2]P(C)C,78.9
propargyl,C#CCCOCP(C)C,C#CCC[O] + [CH2]P(C)C,79.2
4-methylphenyl,Cc1ccc(COCP(C)C)cc1,Cc1ccc(C[O])cc1 + [CH2]P(C)C,79.7
formyl,CP(C)COCC=O,[CH2]P(C)C + [O]CC=O,79.2
isopropenyl,C=C(C)COCP(C)C,C=C(C)C[O] + [CH2]P(C)C,79.7
cyanomethyl,CP(C)COCCC#N,[CH2]P(C)C + N#CCC[O],79.8

Deprotonation enthalpy

substituent,molecule,product,deprotonation enthalpy (kcal/mol)
ethyl,CCCSCC(=O)O,CCCS[CH-]C(=O)O,355.5
trifluoromethyl,O=C(O)CSCC(F)(F)F,O=C(O)[CH-]SCC(F)(F)F,347.7
H,CSCC(=O)O,CS[CH-]C(=O)O,355.3
vinyl,C=CCSCC(=O)O,C=CCS[CH-]C(=O)O,354.2
carbamoyl,NC(=O)CSCC(=O)O,NC(=O)CS[CH-]C(=O)O,341.6
tert-butyl,CC(C)(C)CSCC(=O)O,CC(C)(C)CS[CH-]C(=O)O,354.2
nitro,O=C(O)CSC[N+](=O)[O-],O=C(O)[CH-]SC[N+](=O)[O-],343.4
mercapto,O=C(O)CSCS,O=C(O)[CH-]SCS,350.5